# Conformers, computed (gas phase, atoms numbered as in the SMILES, hydrogens last, machine-learned potential, ±0.1 kcal/mol)

## N#CC(=O)/C=C\[C@H](O)[C@@H]1CO1

| conformer | shape | relative energy (kcal/mol) |
| --- | --- | --- |
| 1 | C2-C3-C5-C6 167°; C5-C6-C7-O8 -155°; C6-C7-O8-H15 -84°; C6-C7-C9-C10 155°; hydrogen bond O8-H···O11 2.13 Å | 0.00 |
| 2 | C2-C3-C5-C6 166°; C5-C6-C7-O8 -150°; C6-C7-O8-H15 -173°; C6-C7-C9-C10 -113° | 0.68 |
| 3 | C2-C3-C5-C6 -3°; C5-C6-C7-O8 -144°; C6-C7-O8-H15 -172°; C6-C7-C9-C10 -115° | 2.22 |
| 4 | C2-C3-C5-C6 -175°; C5-C6-C7-O8 29°; C6-C7-O8-H15 -55°; C6-C7-C9-C10 149°; hydrogen bond O8-H···O4 1.81 Å | 2.57 |

## CCCN(c1cnn[nH]1)[C@]1(C)S[C@H](C)Cc2nn[nH]c21

| conformer | shape | relative energy (kcal/mol) |
| --- | --- | --- |
| 1 | C1-C2-C3-N4 -61°; C2-C3-N4-C5 -67°; C3-N4-C5-C6 101°; C3-N4-C10-C11 -180° | 0.00 |
| 2 | C1-C2-C3-N4 -61°; C2-C3-N4-C5 -60°; C3-N4-C5-C6 111°; C3-N4-C10-C11 -179° | 0.67 |
| 3 | C1-C2-C3-N4 174°; C2-C3-N4-C5 -77°; C3-N4-C5-C6 -62°; C3-N4-C10-C11 42° | 1.76 |
| 4 | C1-C2-C3-N4 -179°; C2-C3-N4-C5 -62°; C3-N4-C5-C6 -61°; C3-N4-C10-C11 180° | 1.99 |
| 5 | C1-C2-C3-N4 63°; C2-C3-N4-C5 69°; C3-N4-C5-C6 39°; C3-N4-C10-C11 -171° | 2.58 |

## O=C1CC[C@H](S)C[C@H]1Br

| conformer | shape | relative energy (kcal/mol) |
| --- | --- | --- |
| 1 | C4-C5-S6-H15 -61° | 0.00 |
| 2 | C4-C5-S6-H15 62° | 0.43 |
| 3 | C4-C5-S6-H15 177° | 2.03 |
| 4 | C4-C5-S6-H15 -61° | 2.85 |
| 5 | C4-C5-S6-H15 66° | 4.16 |

## O=C1CC[C@H](S)C[C@@H]1Br

| conformer | shape | relative energy (kcal/mol) |
| --- | --- | --- |
| 1 | C4-C5-S6-H15 -64° | 0.00 |
| 2 | C4-C5-S6-H15 179° | 0.31 |
| 3 | C4-C5-S6-H15 58° | 0.46 |
| 4 | C4-C5-S6-H15 76° | 1.10 |
| 5 | C4-C5-S6-H15 -75° | 1.11 |

## COC(=O)c1ccns1

| conformer | shape | relative energy (kcal/mol) |
| --- | --- | --- |
| 1 | C1-O2-C3-O4 0°; O2-C3-C5-C6 180° | 0.00 |
| 2 | C1-O2-C3-O4 0°; O2-C3-C5-C6 1° | 0.41 |

## C=CC[C@H]1CC[C@H](Br)C1=O

| conformer | shape | relative energy (kcal/mol) |
| --- | --- | --- |
| 1 | C1-C2-C3-C4 -106°; C2-C3-C4-C5 -53° | 0.00 |
| 2 | C1-C2-C3-C4 3°; C2-C3-C4-C5 73° | 0.23 |
| 3 | C1-C2-C3-C4 116°; C2-C3-C4-C5 -60° | 0.27 |
| 4 | C1-C2-C3-C4 -118°; C2-C3-C4-C5 66° | 0.29 |
| 5 | C1-C2-C3-C4 116°; C2-C3-C4-C5 63° | 0.78 |